Computed enthalpies of isomers of C17H17N5S (isolated molecules, 298.15 K, ±1.4 kJ/mol)

isomer	ΔH relative to the lowest isomer listed (kJ/mol)
CSc1cccc(/N=C/c2n[nH]cc2CNc2ccccn2)c1	0.0
CSc1cccc(/N=C\c2n[nH]cc2CNc2ccccn2)c1	31.5